Calculated isomers of C9H18OS (isolated molecules, 298.15 K, ±0.5 kcal/mol)

| isomer | enthalpy above the lowest of these (kcal/mol) |
| --- | --- |
| CCCSC(=O)CC(C)(C)C | 0.0 |
| CS[C@H]1CCC[C@H](C(C)C)O1 | 11.3 |
| C[C@H]1CSC[C@@H]1CCCCO | 12.2 |
| CC(C)COC(=S)CC(C)C | 12.9 |
| CCO[C@H]1CCCC[C@@H]1SC | 15.2 |
| CS[C@H]1C[C@@H](C(C)(C)C)CO1 | 15.6 |
| CS[C@H]1CO[C@H](C(C)(C)C)C1 | 15.8 |
| CO[C@H]1CCS[C@@H]1C(C)(C)C | 16.6 |
| C[C@H]1CCSCC[C@H]1CCO | 18.5 |
| COC[C@@H]1CC[C@@H](SC)CC1 | 19.0 |
| CC(C)[C@H]1CC[C@@H]([S@](C)=O)C1 | 21.6 |
| CSCOCCC1CCCC1 | 24.2 |